A relaxed molecule: calculated positions (pm); atoms in the order of the SMILES, hydrogens last

CP(C)/C=C\C=C/S(C)(=O)=O

Bonds of each atom but hydrogen, with their lengths:
C1: P2 183.8, H12 108.8, H13 109.1, H14 109.0
P2: C1 183.8, C3 183.8, C4 182.1
C3: P2 183.8, H15 109.2, H16 108.8, H17 108.9
C4: P2 182.1, C5 134.7, H18 108.9
C5: C4 134.7, C6 145.3, H19 108.2
C6: C5 145.3, C7 134.3, H20 108.4
C7: C6 134.3, S8 176.0, H21 108.1
S8: C7 176.0, C9 176.8, O10 143.4, O11 143.2
C9: S8 176.8, H22 108.9, H23 108.5, H24 108.5
O10: S8 143.4
O11: S8 143.2

Double bonds: C4=C5, C6=C7, S8=O10, S8=O11

atom x y z
C1 -299.9 23.8 176.0
P2 -244.3 2.2 2.2
C3 -345.0 -145.2 -41.5
C4 -87.4 -83.8 36.3
C5 33.4 -50.3 -12.9
C6 54.7 62.6 -101.8
C7 172.1 107.4 -149.2
S8 330.3 38.5 -114.4
C9 370.4 106.0 44.0
O10 319.8 -103.7 -98.8
O11 420.9 94.1 -210.4
H12 -239.7 100.3 224.5
H13 -292.4 -69.0 232.9
H14 -403.7 57.0 176.2
H15 -334.2 -225.0 32.2
H16 -314.8 -182.4 -139.2
H17 -449.8 -116.0 -47.0
H18 -92.5 -170.3 102.2
H19 119.7 -110.3 12.9
H20 -34.2 116.8 -131.9
H21 178.0 193.3 -214.6
H22 469.7 68.3 68.0
H23 371.3 214.3 37.5
H24 297.6 71.2 116.6